**Effects of one substituent, calculated (gas phase, 298.15 K, from a machine-learned potential, ±2 kJ/mol)**

Bond dissociation enthalpy

substituent: molecule | product | bond dissociation enthalpy (kJ/mol)
- vinyl: C=CCOC(=O)c1cccc(CN)c1 | [CH2]C=C + NCc1cccc(C([O])=O)c1 | 308
- ethynyl: C#CCOC(=O)c1cccc(CN)c1 | C#C[CH2] + NCc1cccc(C([O])=O)c1 | 311
- formyl: NCc1cccc(C(=O)OCC=O)c1 | NCc1cccc(C([O])=O)c1 + [CH2]C=O | 333
- cyclopropyl: NCc1cccc(C(=O)OCC2CC2)c1 | NCc1cccc(C([O])=O)c1 + [CH2]C1CC1 | 363
- trifluoromethyl: NCc1cccc(C(=O)OCC(F)(F)F)c1 | NCc1cccc(C([O])=O)c1 + [CH2]C(F)(F)F | 367
- methylsulfonyl: CS(=O)(=O)COC(=O)c1cccc(CN)c1 | [CH2]S(C)(=O)=O + NCc1cccc(C([O])=O)c1 | 368
- methoxy: COCOC(=O)c1cccc(CN)c1 | [CH2]OC + NCc1cccc(C([O])=O)c1 | 373
- acetoxy: CC(=O)OCOC(=O)c1cccc(CN)c1 | [CH2]OC(C)=O + NCc1cccc(C([O])=O)c1 | 376

substituent: molecule | product | bond dissociation enthalpy (kJ/mol)
- silyl: OB(O)c1cccc([SiH3])c1 | OB(O)c1[c]ccc([SiH3])c1 + [H] | 461
- H: OB(O)c1ccccc1 | OB(O)c1[c]cccc1 + [H] | 461
- aminomethyl: NCc1cccc(B(O)O)c1 | NCc1cc[c]c(B(O)O)c1 + [H] | 462
- chloromethyl: OB(O)c1cccc(CCl)c1 | OB(O)c1[c]ccc(CCl)c1 + [H] | 463
- methoxycarbonyl: COC(=O)c1cccc(B(O)O)c1 | COC(=O)c1cc[c]c(B(O)O)c1 + [H] | 464
- bromo: OB(O)c1cccc(Br)c1 | OB(O)c1[c]ccc(Br)c1 + [H] | 465

Loss of hydrogen chloride

substituent: molecule | product | reaction enthalpy (kJ/mol)
- 4-pyridyl: CC(C)(C)C(Cl)Cc1ccncc1 | CC(C)(C)C=Cc1ccncc1 + Cl | 51
- hydroxy: CC(C)(C)C(Cl)CO | CC(C)(C)C=CO + Cl | 53
- methoxycarbonyl: COC(=O)CC(Cl)C(C)(C)C | COC(=O)C=CC(C)(C)C + Cl | 53
- methyl: CCC(Cl)C(C)(C)C | CC=CC(C)(C)C + Cl | 61
- hydroxymethyl: CC(C)(C)C(Cl)CCO | CC(C)(C)C=CCO + Cl | 65
- H: CC(Cl)C(C)(C)C | C=CC(C)(C)C + Cl | 71